Calculated proton affinities (gas phase, 298.15 K, machine-learned potential, ±0.5 kcal/mol)

**CC(=O)C1CNCNC1**

ion formed           atom  proton affinity (kcal/mol)
CC(=O)C1CNC[NH2+]C1  N     231.0

**CCOc1cocn1**

ion formed      atom  proton affinity (kcal/mol)
CCOc1coc[nH+]1  N     213.7
CC[OH+]c1cocn1  O     184.5

**N#Cc1cccc(C(=O)OCO)c1**

ion formed                 atom  proton affinity (kcal/mol)
[NH+]#Cc1cccc(C(=O)OCO)c1  N     192.0
N#Cc1cccc(C(=[OH+])OCO)c1  O     191.6
N#Cc1cccc(C(=O)[OH+]CO)c1  O     173.5

**2-methylsulfinylthiophene, CS(=O)c1cccs1**

ion formed         atom  proton affinity (kcal/mol)
CS(=[OH+])c1cccs1  O     214.5

**CS(=O)(=O)c1ccc(CO)o1**

ion formed                  atom  proton affinity (kcal/mol)
CS(=O)(=[OH+])c1ccc(CO)o1   O     196.2
CS(=O)(=O)c1ccc(C[OH2+])o1  O     183.2